## Electron affinities of radicals, calculated (gas phase, 298.15 K, ±0.03 eV)

radical	anion	electron affinity (eV)
COC(=O)[CH]OC(=O)c1cccc(Cl)c1	COC(=O)[CH-]OC(=O)c1cccc(Cl)c1	2.046